Geometry, computed (isolated molecules, Å, at the energy minimum):

C[C@H]1CS[C@@](C(=O)NCc2ccncn2)([N+](=O)[O-])O1, C10H12N4O4S:

Rotational constants (GHz): 0.635, 0.208, 0.192

31
C10H12N4O4S
C 2.89 2.48 1.13
C 2.19 1.16 1.25
C 2.13 0.62 2.67
S 0.69 -0.47 2.69
C -0.11 0.67 1.57
C -1.17 -0.05 0.73
O -1.75 -1.03 1.16
N -1.38 0.51 -0.48
C -2.30 -0.12 -1.41
C -1.65 -1.27 -2.13
C -1.83 -2.59 -1.73
C -1.15 -3.56 -2.44
N -0.35 -3.27 -3.47
C -0.24 -1.97 -3.76
N -0.84 -0.95 -3.15
N -0.85 1.76 2.41
O -2.05 1.65 2.55
O -0.14 2.64 2.88
O 0.82 1.33 0.80
H 2.87 2.83 0.10
H 3.93 2.38 1.44
H 2.40 3.22 1.76
H 2.63 0.41 0.60
H 2.02 1.42 3.40
H 3.02 0.03 2.91
H -0.70 1.17 -0.82
H -3.16 -0.46 -0.85
H -2.61 0.63 -2.14
H -2.46 -2.83 -0.88
H -1.25 -4.61 -2.19
H 0.41 -1.72 -4.59

NC(=O)CCc1ccncc1, C8H10N2O:

Rotational constants (GHz): 2.110, 0.710, 0.652

21
C8H10N2O
N -1.29 0.84 2.47
C -0.33 1.38 1.68
O -0.47 2.46 1.13
C 0.95 0.57 1.55
C 1.46 0.59 0.11
C 0.55 -0.19 -0.80
C -0.53 0.41 -1.43
C -1.37 -0.36 -2.22
N -1.21 -1.67 -2.42
C -0.16 -2.24 -1.82
C 0.73 -1.55 -1.01
H -1.22 -0.10 2.81
H -2.17 1.32 2.55
H 1.68 1.04 2.21
H 0.80 -0.45 1.90
H 1.53 1.62 -0.22
H 2.46 0.15 0.09
H -0.73 1.47 -1.30
H -2.22 0.09 -2.73
H -0.04 -3.30 -1.99
H 1.56 -2.08 -0.55

CO[C@H]1CCC[C@@]2(C(C)(C)C)NCC[C@@H]12, C13H25NO:

Rotational constants (GHz): 0.817, 0.508, 0.475

40
C13H25NO
C 2.39 0.87 -2.61
O 0.99 0.98 -2.76
C 0.29 1.04 -1.53
C -1.09 1.61 -1.84
C -2.12 1.28 -0.75
C -1.45 1.01 0.59
C -0.54 -0.23 0.55
C 0.43 -0.27 1.77
C -0.36 -0.07 3.07
C 1.51 0.81 1.68
C 1.12 -1.63 1.86
N -1.41 -1.44 0.58
C -1.00 -2.32 -0.52
C -0.48 -1.40 -1.62
C 0.23 -0.31 -0.82
H 2.68 -0.08 -2.15
H 2.78 1.69 -2.00
H 2.82 0.92 -3.61
H 0.83 1.74 -0.87
H -1.40 1.21 -2.80
H -0.99 2.69 -1.97
H -2.70 0.41 -1.04
H -2.83 2.10 -0.65
H -2.20 0.86 1.37
H -0.87 1.89 0.89
H -1.19 -0.78 3.12
H 0.30 -0.24 3.92
H -0.75 0.94 3.15
H 2.14 0.77 2.57
H 2.16 0.67 0.82
H 1.09 1.81 1.63
H 0.39 -2.43 2.00
H 1.72 -1.86 0.98
H 1.80 -1.64 2.72
H -2.37 -1.16 0.43
H -1.85 -2.94 -0.83
H -0.21 -2.99 -0.18
H 0.20 -1.90 -2.32
H -1.30 -0.99 -2.20
H 1.25 -0.63 -0.62